## Vibrations (computed, gas phase, harmonic)

### Br[C@@H]1C=CC1, C4H5Br

Vibrational wavenumbers, cm⁻¹: 165, 269, 362, 557, 762, 879, 906, 931, 947, 1011, 1025, 1112, 1147, 1202, 1225, 1242, 1327, 1482, 1602, 3068, 3125, 3133, 3205, 3235
Zero-point energy: 48.5 kcal/mol
Entropy at 298.15 K (vibrations below 60 cm^-1 counted as 60): 310.6 J/(mol K)
Rotational constants (GHz): 10.249, 1.835, 1.684

### CC(=O)C[P@@H]CC1CC1, C7H13OP

Vibrational wavenumbers, cm⁻¹: 52, 76, 83, 117, 132, 172, 204, 260, 343, 382, 392, 510, 558, 670, 690, 744, 790, 799, 816, 836, 860, 881, 925, 952, 995, 1009, 1044, 1052, 1090, 1113, 1146, 1152, 1204, 1211, 1226, 1255, 1259, 1274, 1395, 1413, 1457, 1461, 1474, 1477, 1487, 1518, 1751, 2384, 3032, 3042, 3066, 3091, 3114, 3133, 3140, 3144, 3155, 3164, 3229, 3242
Zero-point energy: 116.7 kcal/mol
Entropy at 298.15 K (vibrations below 60 cm^-1 counted as 60): 429.8 J/(mol K)
Rotational constants (GHz): 2.153, 0.891, 0.725

### CC(C)(C)[C@@H]1CCN(C=O)C(=O)C1, C10H17NO2

Vibrational wavenumbers, cm⁻¹: 40, 50, 82, 149, 169, 203, 226, 242, 264, 276, 286, 315, 324, 340, 379, 401, 442, 466, 496, 514, 608, 633, 652, 772, 801, 848, 918, 943, 949, 951, 960, 988, 1016, 1036, 1051, 1057, 1099, 1130, 1147, 1199, 1219, 1241, 1270, 1284, 1289, 1305, 1328, 1336, 1347, 1385, 1400, 1405, 1406, 1407, 1433, 1439, 1466, 1489, 1491, 1493, 1501, 1515, 1518, 1527, 1529, 1748, 1770, 2989, 3027, 3030, 3034, 3039, 3045, 3048, 3100, 3103, 3104, 3105, 3106, 3112, 3114, 3118, 3120, 3126
Zero-point energy: 164.8 kcal/mol
Entropy at 298.15 K (vibrations below 60 cm^-1 counted as 60): 475.1 J/(mol K)
Rotational constants (GHz): 1.614, 0.456, 0.392

### C#CN(O)c1ncnc(F)c1F, C6H3F2N3O

Vibrational wavenumbers, cm⁻¹: 29, 98, 124, 160, 236, 242, 295, 321, 376, 388, 426, 448, 520, 538, 559, 593, 621, 670, 690, 709, 776, 864, 936, 986, 1152, 1170, 1237, 1293, 1341, 1384, 1485, 1518, 1561, 1634, 1650, 2207, 3213, 3470, 3546
Zero-point energy: 56.4 kcal/mol
Entropy at 298.15 K (vibrations below 60 cm^-1 counted as 60): 417.9 J/(mol K)
Rotational constants (GHz): 1.647, 0.789, 0.537

### C[C@@H]1C[C@H](CN)CO1, C6H13NO

Vibrational wavenumbers, cm⁻¹: 37, 139, 179, 232, 240, 262, 316, 365, 458, 481, 617, 712, 820, 852, 860, 911, 919, 946, 994, 1034, 1067, 1086, 1098, 1124, 1159, 1169, 1203, 1249, 1262, 1286, 1300, 1340, 1353, 1380, 1388, 1397, 1424, 1429, 1492, 1498, 1506, 1515, 1525, 1659, 2966, 2982, 2998, 3041, 3043, 3046, 3067, 3108, 3122, 3130, 3135, 3505, 3592
Zero-point energy: 120.1 kcal/mol
Entropy at 298.15 K (vibrations below 60 cm^-1 counted as 60): 376.0 J/(mol K)
Rotational constants (GHz): 4.554, 1.218, 1.112

### CP(C)c1ccc(/C=C(/CN)C2CC2)nc1, C13H19N2P

Vibrational wavenumbers, cm⁻¹: 20, 38, 42, 64, 75, 106, 115, 157, 173, 202, 203, 231, 238, 253, 265, 293, 315, 342, 370, 407, 418, 434, 537, 566, 632, 646, 685, 714, 724, 734, 778, 806, 825, 831, 846, 860, 877, 885, 892, 918, 932, 948, 956, 959, 968, 998, 1038, 1058, 1086, 1089, 1106, 1134, 1135, 1150, 1176, 1179, 1205, 1225, 1238, 1295, 1317, 1320, 1330, 1340, 1374, 1386, 1389, 1431, 1465, 1468, 1471, 1477, 1479, 1490, 1504, 1513, 1589, 1626, 1662, 1693, 3029, 3032, 3045, 3097, 3117, 3118, 3130, 3131, 3133, 3142, 3148, 3155, 3155, 3176, 3215, 3229, 3243, 3496, 3584
Zero-point energy: 186.0 kcal/mol
Entropy at 298.15 K (vibrations below 60 cm^-1 counted as 60): 561.6 J/(mol K)
Rotational constants (GHz): 1.240, 0.195, 0.183